Proton affinities, calculated (isolated molecules, 298.15 K, from a machine-learned potential, ±0.5 kcal/mol):

COCC1NC(=O)NC1=O

ion formed: atom | proton affinity (kcal/mol)
COCC1NC(=O)NC1=[OH+]: O | 203.8
COCC1NC(=[OH+])NC1=O: O | 202.5

C(=CC1CCCCO1)c1cccc2cnccc12

C(=CC1CCCCO1)c1cccc2c[nH+]ccc12: N | 232.9
C(=CC1CCCC[OH+]1)c1cccc2cnccc12: O | 205.5

Cc1ccc(C2CNC2=O)cc1

Cc1ccc(C2CNC2=[OH+])cc1: O | 211.6